Conformers of O=C(O)[C@H]1CO[C@H](C2CC2)C1, calculated (isolated molecules, atoms numbered as in the SMILES, hydrogens last, from a machine-learned potential, ±0.1 kcal/mol)

{"conformer": "1", "shape": "O1-C2-O3-H12 1°; O1-C2-C4-C5 -112°; O6-C7-C8-C9 33°", "relative_energy_kcal_per_mol": 0.00}
{"conformer": "2", "shape": "O1-C2-O3-H12 1°; O1-C2-C4-C5 -110°; O6-C7-C8-C9 153°", "relative_energy_kcal_per_mol": 0.25}
{"conformer": "3", "shape": "O1-C2-O3-H12 0°; O1-C2-C4-C5 -66°; O6-C7-C8-C9 -41°", "relative_energy_kcal_per_mol": 0.38}
{"conformer": "4", "shape": "O1-C2-O3-H12 1°; O1-C2-C4-C5 34°; O6-C7-C8-C9 33°", "relative_energy_kcal_per_mol": 1.14}
{"conformer": "5", "shape": "O1-C2-O3-H12 0°; O1-C2-C4-C5 43°; O6-C7-C8-C9 84°", "relative_energy_kcal_per_mol": 1.48}